Calculated proton affinities (isolated molecules, 298.15 K, machine-learned potential, ±0.5 kcal/mol)

C=Cc1nc(C2CC2)cs1

ion formed	atom	proton affinity (kcal/mol)
C=Cc1[nH+]c(C2CC2)cs1	N	225.0

COc1csnn1

ion formed	atom	proton affinity (kcal/mol)
COc1csn[nH+]1	N	210.1
COc1cs[nH+]n1	N	204.9
C[OH+]c1csnn1	O	174.2